**Conformers of CP(C)c1cncc(/C=C\c2cc(C(F)(F)/C=N\O)on2)c1, calculated (gas phase, atoms numbered as in the SMILES, hydrogens last, ±0.1 kcal/mol)**

| conformer | shape | energy above the lowest (kcal/mol) |
| --- | --- | --- |
| 1 | C1-P2-C4-C5 -130°; C7-C8-C9-C10 43°; C9-C10-C11-C12 35°; C12-C13-C14-F15 143°; C13-C14-C17-N18 60°; hydrogen bond O19-H···N6 2.18 Å | 0.00 |
| 2 | C1-P2-C4-C5 -113°; C7-C8-C9-C10 44°; C9-C10-C11-C12 31°; C12-C13-C14-F15 -138°; C13-C14-C17-N18 -58°; hydrogen bond O19-H···N6 2.02 Å | 0.18 |
| 3 | C1-P2-C4-C5 72°; C7-C8-C9-C10 39°; C9-C10-C11-C12 38°; C12-C13-C14-F15 25°; C13-C14-C17-N18 60°; hydrogen bond O19-H···N6 2.14 Å | 0.20 |
| 4 | C1-P2-C4-C5 28°; C7-C8-C9-C10 41°; C9-C10-C11-C12 36°; C12-C13-C14-F15 143°; C13-C14-C17-N18 60°; hydrogen bond O19-H···N6 2.15 Å | 0.22 |
| 5 | C1-P2-C4-C5 15°; C7-C8-C9-C10 -135°; C9-C10-C11-C12 25°; C12-C13-C14-F15 -118°; C13-C14-C17-N18 78° | 3.84 |